Calculated bond dissociation enthalpy by substituent (gas phase, 298.15 K, machine-learned potential, ±0.6 kcal/mol)

substituent	molecule	product	bond dissociation enthalpy (kcal/mol)
formyl	C=CC1CCN(C=O)C(=O)C1	C=CC1[CH]C(=O)N(C=O)CC1 + [H]	92.8
carbamoyl	C=CC1CCN(C(N)=O)C(=O)C1	C=CC1[CH]C(=O)N(C(N)=O)CC1 + [H]	92.8
carboxy	C=CC1CCN(C(=O)O)C(=O)C1	C=CC1[CH]C(=O)N(C(=O)O)CC1 + [H]	93.0
methoxycarbonyl	C=CC1CCN(C(=O)OC)C(=O)C1	C=CC1[CH]C(=O)N(C(=O)OC)CC1 + [H]	93.0
acetyl	C=CC1CCN(C(C)=O)C(=O)C1	C=CC1[CH]C(=O)N(C(C)=O)CC1 + [H]	93.2
phenyl	C=CC1CCN(c2ccccc2)C(=O)C1	C=CC1[CH]C(=O)N(c2ccccc2)CC1 + [H]	93.3
ethynyl	C#CN1CCC(C=C)CC1=O	C#CN1CCC(C=C)[CH]C1=O + [H]	93.6
methylsulfonyl	C=CC1CCN(S(C)(=O)=O)C(=O)C1	C=CC1[CH]C(=O)N(S(C)(=O)=O)CC1 + [H]	93.6
cyano	C=CC1CCN(C#N)C(=O)C1	C=CC1[CH]C(=O)N(C#N)CC1 + [H]	93.7
vinyl	C=CC1CCN(C=C)C(=O)C1	C=CC1[CH]C(=O)N(C=C)CC1 + [H]	93.8
methylthio	C=CC1CCN(SC)C(=O)C1	C=CC1[CH]C(=O)N(SC)CC1 + [H]	93.8
mercapto	C=CC1CCN(S)C(=O)C1	C=CC1[CH]C(=O)N(S)CC1 + [H]	93.9
cyclopropyl	C=CC1CCN(C2CC2)C(=O)C1	C=CC1[CH]C(=O)N(C2CC2)CC1 + [H]	94.1
isopropyl	C=CC1CCN(C(C)C)C(=O)C1	C=CC1[CH]C(=O)N(C(C)C)CC1 + [H]	94.1
trifluoromethyl	C=CC1CCN(C(F)(F)F)C(=O)C1	C=CC1[CH]C(=O)N(C(F)(F)F)CC1 + [H]	94.2
hydroxymethyl	C=CC1CCN(CO)C(=O)C1	C=CC1[CH]C(=O)N(CO)CC1 + [H]	94.2
ethyl	C=CC1CCN(CC)C(=O)C1	C=CC1[CH]C(=O)N(CC)CC1 + [H]	94.3
aminomethyl	C=CC1CCN(CN)C(=O)C1	C=CC1[CH]C(=O)N(CN)CC1 + [H]	94.3
nitro	C=CC1CCN([N+](=O)[O-])C(=O)C1	C=CC1[CH]C(=O)N([N+](=O)[O-])CC1 + [H]	94.4
H	C=CC1CCNC(=O)C1	C=CC1[CH]C(=O)NCC1 + [H]	94.4
amino	C=CC1CCN(N)C(=O)C1	C=CC1[CH]C(=O)N(N)CC1 + [H]	94.4
hydroxy	C=CC1CCN(O)C(=O)C1	C=CC1[CH]C(=O)N(O)CC1 + [H]	94.5
acetamido	C=CC1CCN(NC(C)=O)C(=O)C1	C=CC1[CH]C(=O)N(NC(C)=O)CC1 + [H]	94.6
tert-butyl	C=CC1CCN(C(C)(C)C)C(=O)C1	C=CC1[CH]C(=O)N(C(C)(C)C)CC1 + [H]	94.6
methoxy	C=CC1CCN(OC)C(=O)C1	C=CC1[CH]C(=O)N(OC)CC1 + [H]	94.7
benzyl	C=CC1CCN(Cc2ccccc2)C(=O)C1	C=CC1[CH]C(=O)N(Cc2ccccc2)CC1 + [H]	94.7
dimethylamino	C=CC1CCN(N(C)C)C(=O)C1	C=CC1[CH]C(=O)N(N(C)C)CC1 + [H]	94.7
methyl	C=CC1CCN(C)C(=O)C1	C=CC1[CH]C(=O)N(C)CC1 + [H]	94.7
bromo	C=CC1CCN(Br)C(=O)C1	C=CC1[CH]C(=O)N(Br)CC1 + [H]	94.8
chloro	C=CC1CCN(Cl)C(=O)C1	C=CC1[CH]C(=O)N(Cl)CC1 + [H]	95.3
acetoxy	C=CC1CCN(OC(C)=O)C(=O)C1	C=CC1[CH]C(=O)N(OC(C)=O)CC1 + [H]	95.4
fluoro	C=CC1CCN(F)C(=O)C1	C=CC1[CH]C(=O)N(F)CC1 + [H]	95.5

substituent	molecule	product	bond dissociation enthalpy (kcal/mol)
H	OCCOc1ccccc1	OCCOc1[c]cccc1 + [H]	112.6
ethyl	CCc1cccc(OCCO)c1	CCc1cc[c]c(OCCO)c1 + [H]	112.9
benzyl	OCCOc1cccc(Cc2ccccc2)c1	OCCOc1[c]ccc(Cc2ccccc2)c1 + [H]	112.9
methyl	Cc1cccc(OCCO)c1	Cc1cc[c]c(OCCO)c1 + [H]	113.0
isopropyl	CC(C)c1cccc(OCCO)c1	CC(C)c1cc[c]c(OCCO)c1 + [H]	113.0
tert-butyl	CC(C)(C)c1cccc(OCCO)c1	CC(C)(C)c1cc[c]c(OCCO)c1 + [H]	113.0
phenyl	OCCOc1cccc(-c2ccccc2)c1	OCCOc1[c]ccc(-c2ccccc2)c1 + [H]	113.1
cyclopropyl	OCCOc1cccc(C2CC2)c1	OCCOc1[c]ccc(C2CC2)c1 + [H]	113.1
vinyl	C=Cc1cccc(OCCO)c1	C=Cc1cc[c]c(OCCO)c1 + [H]	113.2
ethynyl	C#Cc1cccc(OCCO)c1	C#Cc1cc[c]c(OCCO)c1 + [H]	113.2
aminomethyl	NCc1cccc(OCCO)c1	NCc1cc[c]c(OCCO)c1 + [H]	113.2
hydroxymethyl	OCCOc1cccc(CO)c1	OCCOc1[c]ccc(CO)c1 + [H]	113.3
trifluoromethyl	OCCOc1cccc(C(F)(F)F)c1	OCCOc1[c]ccc(C(F)(F)F)c1 + [H]	113.3
cyano	N#Cc1cccc(OCCO)c1	N#Cc1cc[c]c(OCCO)c1 + [H]	113.3
methoxycarbonyl	COC(=O)c1cccc(OCCO)c1	COC(=O)c1cc[c]c(OCCO)c1 + [H]	113.4
methylsulfonyl	CS(=O)(=O)c1cccc(OCCO)c1	CS(=O)(=O)c1cc[c]c(OCCO)c1 + [H]	113.4
carboxy	O=C(O)c1cccc(OCCO)c1	O=C(O)c1cc[c]c(OCCO)c1 + [H]	113.4
mercapto	OCCOc1cccc(S)c1	OCCOc1[c]ccc(S)c1 + [H]	113.5
methylthio	CSc1cccc(OCCO)c1	CSc1cc[c]c(OCCO)c1 + [H]	113.5
bromo	OCCOc1cccc(Br)c1	OCCOc1[c]ccc(Br)c1 + [H]	113.5
acetamido	CC(=O)Nc1cccc(OCCO)c1	CC(=O)Nc1cc[c]c(OCCO)c1 + [H]	113.5
chloro	OCCOc1cccc(Cl)c1	OCCOc1[c]ccc(Cl)c1 + [H]	113.5
carbamoyl	NC(=O)c1cccc(OCCO)c1	NC(=O)c1cc[c]c(OCCO)c1 + [H]	113.6
acetyl	CC(=O)c1cccc(OCCO)c1	CC(=O)c1cc[c]c(OCCO)c1 + [H]	113.6
acetoxy	CC(=O)Oc1cccc(OCCO)c1	CC(=O)Oc1cc[c]c(OCCO)c1 + [H]	113.6
formyl	O=Cc1cccc(OCCO)c1	O=Cc1cc[c]c(OCCO)c1 + [H]	113.7
fluoro	OCCOc1cccc(F)c1	OCCOc1[c]ccc(F)c1 + [H]	113.7
amino	Nc1cccc(OCCO)c1	Nc1cc[c]c(OCCO)c1 + [H]	113.7
nitro	O=[N+]([O-])c1cccc(OCCO)c1	O=[N+]([O-])c1cc[c]c(OCCO)c1 + [H]	113.8
dimethylamino	CN(C)c1cccc(OCCO)c1	CN(C)c1cc[c]c(OCCO)c1 + [H]	113.8
methoxy	COc1cccc(OCCO)c1	COc1cc[c]c(OCCO)c1 + [H]	113.8
hydroxy	OCCOc1cccc(O)c1	OCCOc1[c]ccc(O)c1 + [H]	113.9